Calculated tautomers (isolated molecules, 298.15 K, ±0.5 kcal/mol)

| tautomer A | tautomer B | ΔH (A to B) (kcal/mol) | ΔG (A to B) (kcal/mol) |
| --- | --- | --- | --- |
| C=C(O)c1ccsc1 | CC(=O)c1ccsc1 | -12.1 | -12.6 |
| C=C(O)c1cscc1Br | CC(=O)c1cscc1Br | -11.2 | -11.4 |
| C=C(O)c1cscc1C(=C)O | CC(=O)c1cscc1C(C)=O | -22.5 | -23.7 |
| C=C(O)c1cscc1C(C)=O | CC(=O)c1cscc1C(C)=O | -8.2 | -9.3 |
| C=C(O)c1cscc1C(F)(F)F | CC(=O)c1cscc1C(F)(F)F | -11.6 | -11.7 |
| C=C(O)c1cscc1C1CC1 | CC(=O)c1cscc1C1CC1 | -12.2 | -13.0 |
| C=C(O)c1cscc1F | CC(=O)c1cscc1F | -11.2 | -11.6 |
| C=C(O)c1cscc1N | CC(=O)c1cscc1N | -15.5 | -15.7 |
| C=C(O)c1cscc1N(C)C | CC(=O)c1cscc1N(C)C | -8.0 | -9.1 |